## Conformers (computed, isolated molecules, atoms numbered as in the SMILES, hydrogens last, machine-learned potential, ±0.4 kJ/mol)

### O[C@@H]1CCC[C@@H]2CC[C@@H](OC(F)(F)F)C[C@@H]2C1

| conformer | shape | relative energy (kJ/mol) |
| --- | --- | --- |
| 1 | H18-O1-C2-C3 -178°; C8-C9-O10-C11 -136°; C9-O10-C11-F12 63°; C5 on C6 equatorial; O10 on C9 equatorial; C17 on C16 axial | 0.00 |
| 2 | H18-O1-C2-C3 174°; C8-C9-O10-C11 -136°; C9-O10-C11-F12 -57°; C5 on C6 axial; O10 on C9 axial; C17 on C16 equatorial | 4.09 |
| 3 | H18-O1-C2-C3 175°; C8-C9-O10-C11 -102°; C9-O10-C11-F12 58°; C5 on C6 axial; O10 on C9 axial; C17 on C16 equatorial | 4.19 |
| 4 | H18-O1-C2-C3 63°; C8-C9-O10-C11 -174°; C9-O10-C11-F12 161°; C5 on C6 axial; O10 on C9 axial; C17 on C16 equatorial | 7.90 |
| 5 | H18-O1-C2-C3 61°; C8-C9-O10-C11 -71°; C9-O10-C11-F12 -164°; C5 on C6 axial; O10 on C9 axial; C17 on C16 equatorial | 8.10 |

### O[C@@H]1CCC[C@@H]2CC[C@H](OC(F)(F)F)C[C@H]2C1

| conformer | shape | relative energy (kJ/mol) |
| --- | --- | --- |
| 1 | H18-O1-C2-C3 60°; C8-C9-O10-C11 108°; C9-O10-C11-F12 -177°; C5 on C6 equatorial; O10 on C9 axial; C17 on C16 equatorial | 0.00 |
| 2 | H18-O1-C2-C3 179°; C8-C9-O10-C11 124°; C9-O10-C11-F12 60°; C5 on C6 equatorial; O10 on C9 axial; C17 on C16 equatorial | 9.35 |
| 3 | H18-O1-C2-C3 -55°; C8-C9-O10-C11 108°; C9-O10-C11-F12 -57°; C5 on C6 equatorial; O10 on C9 axial; C17 on C16 equatorial | 10.59 |
| 4 | H18-O1-C2-C3 -176°; C8-C9-O10-C11 139°; C9-O10-C11-F12 -62° | 13.40 |

### O[C@@H]1CCC[C@@H]2COC[C@@H]21

| conformer | shape | relative energy (kJ/mol) |
| --- | --- | --- |
| 1 | H11-O1-C2-C3 140°; O1 on C2 axial; C7 on C6 axial; C9 on C10 equatorial; hydrogen bond O1-H···O8 1.94 Å | 0.00 |
| 2 | H11-O1-C2-C3 -53°; O1 on C2 equatorial; C7 on C6 equatorial; C9 on C10 axial | 2.07 |
| 3 | H11-O1-C2-C3 -177°; O1 on C2 equatorial; C7 on C6 equatorial; C9 on C10 axial | 3.41 |
| 4 | H11-O1-C2-C3 149°; hydrogen bond O1-H···O8 1.98 Å | 9.02 |
| 5 | H11-O1-C2-C3 -60° | 17.28 |

### O[C@@H]1CCC[C@H]2COC[C@H]21

| conformer | shape | relative energy (kJ/mol) |
| --- | --- | --- |
| 1 | H11-O1-C2-C3 -63°; O1 on C2 equatorial; C7 on C6 axial; C9 on C10 equatorial | 0.00 |
| 2 | H11-O1-C2-C3 -63° | 11.11 |
| 3 | H11-O1-C2-C3 -57° | 13.99 |
| 4 | H11-O1-C2-C3 -166° | 14.07 |
| 5 | H11-O1-C2-C3 61° | 15.16 |

### O[C@@H]1CCC[C@@H]2COCC[C@@H]21

| conformer | shape | relative energy (kJ/mol) |
| --- | --- | --- |
| 1 | H12-O1-C2-C3 -176°; O1 on C2 equatorial; C7 on C6 equatorial; C10 on C11 axial; C5 on C6 axial; C2 on C11 equatorial | 0.00 |
| 2 | H12-O1-C2-C3 131°; hydrogen bond O1-H···O8 1.87 Å | 15.43 |
| 3 | H12-O1-C2-C3 -58° | 23.74 |

### O[C@@H]1CCC[C@@H]2COCC[C@H]21

| conformer | shape | relative energy (kJ/mol) |
| --- | --- | --- |
| 1 | H12-O1-C2-C3 -58°; O1 on C2 equatorial; C7 on C6 equatorial; C10 on C11 equatorial; C5 on C6 equatorial; C2 on C11 equatorial | 0.00 |
| 2 | H12-O1-C2-C3 -65° | 23.41 |